Bonds broken and formed, computed (isolated molecules, 298.15 K, bond dissociation enthalpies in kJ/mol, ±2 kJ/mol)

CS(=O)(=O)CC(=O)CS + O → CS(=O)(=O)C(O)C(=O)CS + [H][H]; broken C-H in CS(=O)(=O)CC(=O)CS 418.1, O-H in O 496.4; formed C-O in CS(=O)(=O)C(O)C(=O)CS 399.1, H-H in [H][H] 435.4; ΔH 914.5 - 834.5 = 80.0 kJ/mol

C=C(C)COC(=O)C=CSC + [H][H] → COC(=O)C=CSC + C=CC; broken C-C in C=C(C)COC(=O)C=CSC 413.7, H-H in [H][H] 435.4; formed C-H in COC(=O)C=CSC 413.6, C-H in C=CC 450.4; ΔH 849.1 - 864.0 = -14.9 kJ/mol